Calculated bonds broken and formed (gas phase, 298.15 K, bond dissociation enthalpies in kJ/mol, machine-learned potential, ±2 kJ/mol)

O=C(O)CN=CCO + methane (C) -> acetic acid (CC(=O)O) + CN=CCO
Broken: C-C in O=C(O)CN=CCO 330.9, C-H in methane (C) 438.0
Formed: C-C in acetic acid (CC(=O)O) 392.3, C-H in CN=CCO 376.2
ΔH = 768.9 - 768.5 = 0.4 kJ/mol

Nc1coc(CO)n1 + water (O) -> hydrogen peroxide (OO) + Cc1nc(N)co1
Broken: O-C in Nc1coc(CO)n1 330.9, O-H in water (O) 496.4
Formed: O-O in hydrogen peroxide (OO) 209.5, C-H in Cc1nc(N)co1 369.7
ΔH = 827.3 - 579.2 = 248.1 kJ/mol